Conformers, calculated (gas phase, atoms numbered as in the SMILES, hydrogens last, ±0.1 kcal/mol)

**N#CC/C=C/OP(=O)(O)O**

| conformer | shape | energy above the lowest (kcal/mol) |
| --- | --- | --- |
| 1 | C2-C3-C4-C5 0°; C4-C5-O6-P7 32°; C5-O6-P7-O8 -55°; O6-P7-O9-H15 102°; O6-P7-O10-H16 -153° | 0.00 |
| 2 | C2-C3-C4-C5 -1°; C4-C5-O6-P7 -163°; C5-O6-P7-O8 -43°; O6-P7-O9-H15 96°; O6-P7-O10-H16 -153° | 0.00 |
| 3 | C2-C3-C4-C5 -122°; C4-C5-O6-P7 -161°; C5-O6-P7-O8 -35°; O6-P7-O9-H15 92°; O6-P7-O10-H16 -155° | 0.18 |
| 4 | C2-C3-C4-C5 -1°; C4-C5-O6-P7 -179°; C5-O6-P7-O8 -177°; O6-P7-O9-H15 173°; O6-P7-O10-H16 -101° | 0.77 |

**N#CC/C=C\OP(=O)(O)O**

| conformer | shape | energy above the lowest (kcal/mol) |
| --- | --- | --- |
| 1 | C2-C3-C4-C5 -50°; C4-C5-O6-P7 139°; C5-O6-P7-O8 43°; O6-P7-O9-H15 -99°; O6-P7-O10-H16 -33°; hydrogen bond O10-H···N1 1.98 Å | 0.00 |
| 2 | C2-C3-C4-C5 48°; C4-C5-O6-P7 -140°; C5-O6-P7-O8 -5°; O6-P7-O9-H15 111°; O6-P7-O10-H16 -38°; hydrogen bond O10-H···N1 1.95 Å | 0.40 |
| 3 | C2-C3-C4-C5 -122°; C4-C5-O6-P7 -162°; C5-O6-P7-O8 -35°; O6-P7-O9-H15 94°; O6-P7-O10-H16 -158° | 3.09 |
| 4 | C2-C3-C4-C5 -87°; C4-C5-O6-P7 42°; C5-O6-P7-O8 -80°; O6-P7-O9-H15 -109°; O6-P7-O10-H16 -55°; hydrogen bond O9-H···N1 2.14 Å | 3.82 |

**NC/C=C/OP(=O)(O)O**

| conformer | shape | energy above the lowest (kcal/mol) |
| --- | --- | --- |
| 1 | H10-N1-C2-C3 -65°; N1-C2-C3-C4 120°; C3-C4-O5-P6 -163°; C4-O5-P6-O7 -37°; O5-P6-O8-H16 -155° | 0.00 |
| 2 | H10-N1-C2-C3 -173°; N1-C2-C3-C4 8°; C3-C4-O5-P6 149°; C4-O5-P6-O7 43°; O5-P6-O8-H16 155° | 0.51 |
| 3 | H10-N1-C2-C3 -175°; N1-C2-C3-C4 -122°; C3-C4-O5-P6 -161°; C4-O5-P6-O7 -32°; O5-P6-O8-H16 84° | 0.85 |
| 4 | H10-N1-C2-C3 65°; N1-C2-C3-C4 116°; C3-C4-O5-P6 -176°; C4-O5-P6-O7 178°; O5-P6-O8-H16 99° | 1.23 |
| 5 | H10-N1-C2-C3 70°; N1-C2-C3-C4 9°; C3-C4-O5-P6 176°; C4-O5-P6-O7 177°; O5-P6-O8-H16 -169° | 1.39 |

**NC/C=C\OP(=O)(O)O**

| conformer | shape | energy above the lowest (kcal/mol) |
| --- | --- | --- |
| 1 | H10-N1-C2-C3 179°; N1-C2-C3-C4 -74°; C3-C4-O5-P6 113°; C4-O5-P6-O7 53°; O5-P6-O8-H16 -104°; hydrogen bond O9-H···N1 1.69 Å | 0.00 |
| 2 | H10-N1-C2-C3 -63°; N1-C2-C3-C4 -91°; C3-C4-O5-P6 40°; C4-O5-P6-O7 -97°; O5-P6-O8-H16 -80°; hydrogen bond O8-H···N1 1.66 Å | 0.60 |
| 3 | H10-N1-C2-C3 173°; N1-C2-C3-C4 16°; C3-C4-O5-P6 -100°; C4-O5-P6-O7 -176°; O5-P6-O8-H16 -109°; hydrogen bond O9-H···N1 1.73 Å | 1.83 |
| 4 | H10-N1-C2-C3 177°; N1-C2-C3-C4 128°; C3-C4-O5-P6 -152°; C4-O5-P6-O7 -41°; O5-P6-O8-H16 97° | 7.24 |
| 5 | H10-N1-C2-C3 176°; N1-C2-C3-C4 127°; C3-C4-O5-P6 -177°; C4-O5-P6-O7 177°; O5-P6-O8-H16 101° | 8.42 |

**Nc1ccc(/C=C\OP(=O)(O)O)cc1**

| conformer | shape | energy above the lowest (kcal/mol) |
| --- | --- | --- |
| 1 | H15-N1-C2-C3 -157°; C4-C5-C6-C7 178°; C6-C7-O8-P9 161°; C7-O8-P9-O10 41°; O8-P9-O11-H21 -95° | 0.00 |
| 2 | H15-N1-C2-C3 158°; C4-C5-C6-C7 -152°; C6-C7-O8-P9 99°; C7-O8-P9-O10 59°; O8-P9-O11-H21 -26° | 0.38 |
| 3 | H15-N1-C2-C3 -156°; C4-C5-C6-C7 -176°; C6-C7-O8-P9 166°; C7-O8-P9-O10 178°; O8-P9-O11-H21 -79° | 0.94 |
| 4 | H15-N1-C2-C3 -157°; C4-C5-C6-C7 -12°; C6-C7-O8-P9 -168°; C7-O8-P9-O10 -50°; O8-P9-O11-H21 -147° | 1.34 |
| 5 | H15-N1-C2-C3 26°; C4-C5-C6-C7 -113°; C6-C7-O8-P9 65°; C7-O8-P9-O10 16°; O8-P9-O11-H21 -108° | 1.49 |

**O=C(O)/C=C/OP(=O)(O)O**

| conformer | shape | energy above the lowest (kcal/mol) |
| --- | --- | --- |
| 1 | O1-C2-O3-H11 0°; O1-C2-C4-C5 1°; C4-C5-O6-P7 170°; C5-O6-P7-O8 38°; O6-P7-O9-H14 152° | 0.00 |
| 2 | O1-C2-O3-H11 0°; O1-C2-C4-C5 0°; C4-C5-O6-P7 -18°; C5-O6-P7-O8 53°; O6-P7-O9-H14 -102° | 0.43 |
| 3 | O1-C2-O3-H11 0°; O1-C2-C4-C5 178°; C4-C5-O6-P7 14°; C5-O6-P7-O8 -54°; O6-P7-O9-H14 104° | 0.83 |
| 4 | O1-C2-O3-H11 0°; O1-C2-C4-C5 -179°; C4-C5-O6-P7 -174°; C5-O6-P7-O8 179°; O6-P7-O9-H14 -166° | 1.24 |